Bond dissociation enthalpies, calculated (gas phase, 298.15 K, ±0.02 eV)

**CSc1cncc(O)c1**

bond,radicals formed,bond dissociation enthalpy (eV)
C-S,methyl radical ([CH3]) + Oc1cncc([S])c1,2.946
C-S,C[S] + Oc1c[c]cnc1,3.745
C-O,CSc1c[c]cnc1 + hydroxyl radical ([OH]),4.825
C-H,[CH2]Sc1cncc(O)c1 + hydrogen atom ([H]),4.088
C-H,CSc1[c]ncc(O)c1 + hydrogen atom ([H]),4.661
C-H,CSc1cn[c]c(O)c1 + hydrogen atom ([H]),4.629
O-H,CSc1cncc([O])c1 + hydrogen atom ([H]),3.785
C-H,CSc1[c]c(O)cnc1 + hydrogen atom ([H]),4.910

**CSc1cncc(OC(C)=O)c1**

bond,radicals formed,bond dissociation enthalpy (eV)
C-S,methyl radical ([CH3]) + CC(=O)Oc1cncc([S])c1,2.935
C-S,C[S] + CC(=O)Oc1c[c]cnc1,3.742
C-O,CSc1c[c]cnc1 + CC([O])=O,4.294
C-O,CSc1cncc([O])c1 + acetyl radical (C[C]=O),3.256
C-C,CSc1cncc(O[C]=O)c1 + methyl radical ([CH3]),4.055
C-H,[CH2]Sc1cncc(OC(C)=O)c1 + hydrogen atom ([H]),4.055
C-H,CSc1[c]ncc(OC(C)=O)c1 + hydrogen atom ([H]),4.639
C-H,CSc1cn[c]c(OC(C)=O)c1 + hydrogen atom ([H]),4.695
C-H,[CH2]C(=O)Oc1cncc(SC)c1 + hydrogen atom ([H]),4.275
C-H,CSc1[c]c(OC(C)=O)cnc1 + hydrogen atom ([H]),4.829